Conformers, computed (isolated molecules, atoms numbered as in the SMILES, hydrogens last, from a machine-learned potential, ±0.1 kcal/mol)

CS(=O)(=O)[C@H]1CCC[C@@H](C(N)=O)O1:

{"conformer": "1", "shape": "C1-S2-C5-C6 179°; C8-C9-C10-N11 110°; C9-C10-N11-H25 -176°; S2 on C5 equatorial; C10 on C9 equatorial", "delta_e_kcal_per_mol": 0.00}
{"conformer": "2", "shape": "C1-S2-C5-C6 -64°; C8-C9-C10-N11 137°; C9-C10-N11-H25 3°; S2 on C5 equatorial; C10 on C9 equatorial", "delta_e_kcal_per_mol": 0.71}
{"conformer": "3", "shape": "C1-S2-C5-C6 66°; C8-C9-C10-N11 123°; C9-C10-N11-H25 179°; S2 on C5 equatorial; C10 on C9 equatorial", "delta_e_kcal_per_mol": 3.10}
{"conformer": "4", "shape": "C1-S2-C5-C6 178°; C8-C9-C10-N11 117°; C9-C10-N11-H25 0°", "delta_e_kcal_per_mol": 4.17}
{"conformer": "5", "shape": "C1-S2-C5-C6 -166°; C8-C9-C10-N11 -67°; C9-C10-N11-H25 -175°; S2 on C5 equatorial; C10 on C9 equatorial", "delta_e_kcal_per_mol": 6.12}

CS(=O)(=O)[C@H]1CCC[C@H](CN)O1:

{"conformer": "1", "shape": "C1-S2-C5-C6 -172°; C8-C9-C10-N11 180°; C9-C10-N11-H26 -173°; S2 on C5 axial; C10 on C9 equatorial", "delta_e_kcal_per_mol": 0.00}
{"conformer": "2", "shape": "C1-S2-C5-C6 178°; C8-C9-C10-N11 -60°; C9-C10-N11-H26 66°; S2 on C5 axial; C10 on C9 equatorial", "delta_e_kcal_per_mol": 1.09}
{"conformer": "3", "shape": "C1-S2-C5-C6 -176°; C8-C9-C10-N11 168°; C9-C10-N11-H26 -76°; S2 on C5 axial; C10 on C9 equatorial", "delta_e_kcal_per_mol": 1.57}
{"conformer": "4", "shape": "C1-S2-C5-C6 177°; C8-C9-C10-N11 67°; C9-C10-N11-H26 -168°; S2 on C5 axial; C10 on C9 equatorial", "delta_e_kcal_per_mol": 1.61}
{"conformer": "5", "shape": "C1-S2-C5-C6 179°; C8-C9-C10-N11 -61°; C9-C10-N11-H26 178°", "delta_e_kcal_per_mol": 3.15}

CS(=O)(=O)[C@H]1CCC[C@@H](CN)O1:

{"conformer": "1", "shape": "C1-S2-C5-C6 -173°; C8-C9-C10-N11 -177°; C9-C10-N11-H26 -65°; S2 on C5 equatorial; C10 on C9 equatorial", "delta_e_kcal_per_mol": 0.00}
{"conformer": "2", "shape": "C1-S2-C5-C6 -173°; C8-C9-C10-N11 -178°; C9-C10-N11-H26 63°; S2 on C5 equatorial; C10 on C9 equatorial", "delta_e_kcal_per_mol": 0.43}
{"conformer": "3", "shape": "C1-S2-C5-C6 -174°; C8-C9-C10-N11 -63°; C9-C10-N11-H26 -162°; S2 on C5 equatorial; C10 on C9 equatorial", "delta_e_kcal_per_mol": 1.13}
{"conformer": "4", "shape": "C1-S2-C5-C6 -173°; C8-C9-C10-N11 -67°; C9-C10-N11-H26 164°; S2 on C5 equatorial; C10 on C9 equatorial", "delta_e_kcal_per_mol": 1.26}
{"conformer": "5", "shape": "C1-S2-C5-C6 -72°; C8-C9-C10-N11 60°; C9-C10-N11-H26 68°; S2 on C5 equatorial; C10 on C9 equatorial", "delta_e_kcal_per_mol": 1.27}

CS(=O)(=O)[C@H]1CCC[C@H](CO)O1:

{"conformer": "1", "shape": "C1-S2-C5-C6 -176°; C8-C9-C10-O11 -178°; C9-C10-O11-H26 59°; S2 on C5 axial; C10 on C9 equatorial", "delta_e_kcal_per_mol": 0.00}
{"conformer": "2", "shape": "C1-S2-C5-C6 179°; C8-C9-C10-O11 65°; C9-C10-O11-H26 -74°; S2 on C5 axial; C10 on C9 equatorial", "delta_e_kcal_per_mol": 2.39}
{"conformer": "3", "shape": "C1-S2-C5-C6 -178°; C8-C9-C10-O11 178°; C9-C10-O11-H26 59°", "delta_e_kcal_per_mol": 3.30}

CS(=O)(=O)[C@H]1CCC[C@H](Cc2ccccc2)O1:

{"conformer": "1", "shape": "C1-S2-C5-C6 -175°; C8-C9-C10-C11 176°; C9-C10-C11-C12 93°; S2 on C5 axial; C10 on C9 equatorial", "delta_e_kcal_per_mol": 0.00}
{"conformer": "2", "shape": "C1-S2-C5-C6 175°; C8-C9-C10-C11 64°; C9-C10-C11-C12 69°; S2 on C5 axial; C10 on C9 equatorial", "delta_e_kcal_per_mol": 1.43}
{"conformer": "3", "shape": "C1-S2-C5-C6 175°; C8-C9-C10-C11 -54°; C9-C10-C11-C12 -79°; S2 on C5 axial; C10 on C9 equatorial", "delta_e_kcal_per_mol": 1.85}
{"conformer": "4", "shape": "C1-S2-C5-C6 -173°; C8-C9-C10-C11 -180°; C9-C10-C11-C12 109°", "delta_e_kcal_per_mol": 2.10}

CS(=O)(=O)[C@H]1CCC[C@@H](Cc2ccccc2)O1:

{"conformer": "1", "shape": "C1-S2-C5-C6 -176°; C8-C9-C10-C11 -179°; C9-C10-C11-C12 -95°; S2 on C5 equatorial; C10 on C9 equatorial", "delta_e_kcal_per_mol": 0.00}
{"conformer": "2", "shape": "C1-S2-C5-C6 -174°; C8-C9-C10-C11 -66°; C9-C10-C11-C12 102°; S2 on C5 equatorial; C10 on C9 equatorial", "delta_e_kcal_per_mol": 0.91}
{"conformer": "3", "shape": "C1-S2-C5-C6 -68°; C8-C9-C10-C11 61°; C9-C10-C11-C12 -95°; S2 on C5 equatorial; C10 on C9 equatorial", "delta_e_kcal_per_mol": 1.30}
{"conformer": "4", "shape": "C1-S2-C5-C6 -73°; C8-C9-C10-C11 -66°; C9-C10-C11-C12 100°; S2 on C5 equatorial; C10 on C9 equatorial", "delta_e_kcal_per_mol": 1.59}
{"conformer": "5", "shape": "C1-S2-C5-C6 -173°; C8-C9-C10-C11 -161°; C9-C10-C11-C12 -28°; S2 on C5 equatorial; C10 on C9 equatorial", "delta_e_kcal_per_mol": 2.34}